# Calculated enthalpies of isomers (gas phase, 298.15 K, ±0.4 kcal/mol)

## C8H16S

isomer,ΔH relative to the lowest isomer listed (kcal/mol)
CCC(=S)CC(C)(C)C,0.0
CC(C)CC(=S)C(C)C,0.2
CC(C)(C)C/C=C/CS,2.8
CS/C=C\CC(C)(C)C,3.8
CSC/C=C/C(C)(C)C,4.1
CSC/C=C/CC(C)C,6.0
C=CCCCCCSC,11.4
CSCC[C@@H](C)C1CC1,15.2
CSC[C@@H](C)CC1CC1,15.4
CS[C@@H](C)CCC1CC1,15.5
SCCCCCC1CC1,15.5
CSCCCCC1CC1,17.2

## C9H15NO

isomer,ΔH relative to the lowest isomer listed (kcal/mol)
COC[C@H]1CC[C@@H](C#N)CC1,0.0
COC[C@H]1CC[C@H](C#N)CC1,0.2

## C5H9ClO3

isomer,ΔH relative to the lowest isomer listed (kcal/mol)
O=C(O)[C@@H](CO)CCCl,0.0
O=C(O)[C@@H](CCl)CCO,2.7
O=C(O)[C@@H](Cl)CCCO,4.7
COCC[C@@H](Cl)C(=O)O,13.8